Electron affinities of radicals, computed (isolated molecules, 298.15 K, ±0.03 eV)

{"radical": "C=C[C](C=O)c1ccc(C(F)(F)F)cc1", "anion": "C=C[C-](C=O)c1ccc(C(F)(F)F)cc1", "electron_affinity_ev": 2.535}